Computed tautomeric equilibria (isolated molecules, 298.15 K, machine-learned potential, ±1.7 kJ/mol)

tautomer A: tautomer B, ΔH (A to B) (kJ/mol), ΔG (A to B) (kJ/mol)
C#CC=C(O)CC(C)C: C#CCC(=O)CC(C)C, -10.6, -12.1
C#CCC(O)=CC(C)C: C#CCC(=O)CC(C)C, -44.0, -44.4
C#CCC(=O)CC(=N)O: C#CCC(=O)CC(N)=O, -54.2, -54.6
C#CCC(O)=CC(N)=O: C#CCC(=O)CC(N)=O, 9.9, 8.1
C#CCC(O)=CC(=N)O: C#CCC(=O)CC(N)=O, -57.4, -62.5
C#CC=C(O)CC(N)=O: C#CCC(=O)CC(N)=O, -11.3, -13.7
C#CCC(O)=CCl: C#CCC(=O)CCl, -23.2, -25.6
C#CC=C(O)CCl: C#CCC(=O)CCl, -9.5, -11.6
C#CCC(O)C=N: C#CCC(=O)CN, -21.8, -26.8
C#CC=C(O)CN: C#CCC(=O)CN, -13.9, -18.6
C#CCC(O)=CN: C#CCC(=O)CN, -28.3, -31.8
C#CCC(O)=CN[N+](=O)[O-]: C#CCC(=O)CN[N+](=O)[O-], -36.4, -36.1
C#CC=C(O)CN[N+](=O)[O-]: C#CCC(=O)CN[N+](=O)[O-], -15.3, -16.0
C#CC=C(O)COP(=O)(OC)OC: C#CCC(=O)COP(=O)(OC)OC, -15.6, -14.8
C#CCC(O)=COP(=O)(OC)OC: C#CCC(=O)COP(=O)(OC)OC, -24.2, -27.0